Enthalpies of homolysis, computed (isolated molecules, 298.15 K, ±2 kJ/mol)

**O=P(O)(O)OCC(O)c1ccccc1**

bond: radicals formed; enthalpy of homolysis (kJ/mol)
O-P: O=[P](O)OCC(O)c1ccccc1 + hydroxyl radical ([OH]); 520
O-H: [O]P(=O)(O)OCC(O)c1ccccc1 + hydrogen atom ([H]); 485
O-P: O=[P](O)O + [O]CC(O)c1ccccc1; 481
C-H: O=P(O)(O)OCC(O)c1c[c]ccc1 + hydrogen atom ([H]); 476
C-H: O=P(O)(O)OCC(O)c1cc[c]cc1 + hydrogen atom ([H]); 473
C-H: O=P(O)(O)OCC(O)c1[c]cccc1 + hydrogen atom ([H]); 469
O-H: [O]C(COP(=O)(O)O)c1ccccc1 + hydrogen atom ([H]); 456
C-H: O=P(O)(O)O[CH]C(O)c1ccccc1 + hydrogen atom ([H]); 416
C-O: [O]P(=O)(O)O + [CH2]C(O)c1ccccc1; 410
C-C: O=P(O)(O)OC[CH]O + phenyl radical ([c]1ccccc1); 403
C-O: O=P(O)(O)OC[CH]c1ccccc1 + hydroxyl radical ([OH]); 365
C-H: O=P(O)(O)OC[C](O)c1ccccc1 + hydrogen atom ([H]); 344
C-C: [CH2]OP(=O)(O)O + O[CH]c1ccccc1; 332

**CN(C)COC(=O)c1cccc(N)c1**

C-H: CN(C)COC(=O)c1[c]ccc(N)c1 + hydrogen atom ([H]); 480
C-H: CN(C)COC(=O)c1[c]c(N)ccc1 + hydrogen atom ([H]); 480
C-H: CN(C)COC(=O)c1cc[c]c(N)c1 + hydrogen atom ([H]); 474
C-H: CN(C)COC(=O)c1c[c]cc(N)c1 + hydrogen atom ([H]); 471
C-C: CN(C)CO[C]=O + Nc1c[c]ccc1; 443
C-N: CN(C)COC(=O)c1c[c]ccc1 + amino radical ([NH2]); 437
C-O: CN(C)C[O] + Nc1cccc([C]=O)c1; 419
C-H: CN(C)[CH]OC(=O)c1cccc(N)c1 + hydrogen atom ([H]); 401
C-H: [CH2]N(C)COC(=O)c1cccc(N)c1 + hydrogen atom ([H]); 392
N-H: CN(C)COC(=O)c1cccc([NH])c1 + hydrogen atom ([H]); 384
C-O: [CH2]N(C)C + Nc1cccc(C([O])=O)c1; 357
C-N: C[N]C + [CH2]OC(=O)c1cccc(N)c1; 350
C-N: methyl radical ([CH3]) + C[N]COC(=O)c1cccc(N)c1; 343

**COC(=O)CC(N)=S**

C-N: COC(=O)C[C]=S + amino radical ([NH2]); 428
C-O: methoxy radical (C[O]) + NC(=S)C[C]=O; 426
C-H: [CH2]OC(=O)CC(N)=S + hydrogen atom ([H]); 419
N-H: COC(=O)CC([NH])=S + hydrogen atom ([H]); 408
C-O: methyl radical ([CH3]) + NC(=S)CC([O])=O; 379
C-H: COC(=O)[CH]C(N)=S + hydrogen atom ([H]); 359
C-C: CO[C]=O + [CH2]C(N)=S; 355
C-C: [CH2]C(=O)OC + N[C]=S; 343

**CC(C)(C)N1CC(S(C)(=O)=O)CC1=O**

C-H: [CH2]S(=O)(=O)C1CC(=O)N(C(C)(C)C)C1 + hydrogen atom ([H]); 438
C-H: [CH2]C(C)(C)N1CC(S(C)(=O)=O)CC1=O + hydrogen atom ([H]); 431
C-H: CC(C)(C)N1C[C](S(C)(=O)=O)CC1=O + hydrogen atom ([H]); 412
C-H: CC(C)(C)N1CC(S(C)(=O)=O)[CH]C1=O + hydrogen atom ([H]); 396
C-N: tert-butyl radical (C[C](C)C) + CS(=O)(=O)C1C[N]C(=O)C1; 387
C-H: CC(C)(C)N1[CH]C(S(C)(=O)=O)CC1=O + hydrogen atom ([H]); 377
C-C: methyl radical ([CH3]) + C[C](C)N1CC(S(C)(=O)=O)CC1=O; 350
C-S: CC(C)(C)N1CC([S](=O)=O)CC1=O + methyl radical ([CH3]); 302
C-S: CC(C)(C)N1C[CH]CC1=O + C[S](=O)=O; 294

**CP(C)C1=CC1P(C)C**

C-H: CP(C)C1=[C]C1P(C)C + hydrogen atom ([H]); 446
C-H: [CH2]P(C)C1=CC1P(C)C + hydrogen atom ([H]); 412
C-H: [CH2]P(C)C1C=C1P(C)C + hydrogen atom ([H]); 408
C-H: CP(C)[C]1C=C1P(C)C + hydrogen atom ([H]); 388
C-P: C[P]C + CP(C)C1[C]=C1; 362
C-P: CP(C)C1=C[CH]1 + C[P]C; 308
C-P: C[P]C1C=C1P(C)C + methyl radical ([CH3]); 305
C-P: methyl radical ([CH3]) + C[P]C1=CC1P(C)C; 291

**C#CCNC(=O)c1cccc(C(C)C)c1**

C-H: [C]#CCNC(=O)c1cccc(C(C)C)c1 + hydrogen atom ([H]); 559
C-C: [C]#C + [CH2]NC(=O)c1cccc(C(C)C)c1; 485
C-H: C#CCNC(=O)c1c[c]cc(C(C)C)c1 + hydrogen atom ([H]); 472
C-H: C#CCNC(=O)c1cc[c]c(C(C)C)c1 + hydrogen atom ([H]); 470
C-H: C#CCNC(=O)c1[c]ccc(C(C)C)c1 + hydrogen atom ([H]); 465
C-H: C#CCNC(=O)c1[c]c(C(C)C)ccc1 + hydrogen atom ([H]); 462
N-H: C#CC[N]C(=O)c1cccc(C(C)C)c1 + hydrogen atom ([H]); 448
C-C: C#CCN[C]=O + CC(C)c1c[c]ccc1; 426
C-H: C#CCNC(=O)c1cccc(C([CH2])C)c1 + hydrogen atom ([H]); 425
C-C: C#CCNC(=O)c1c[c]ccc1 + isopropyl radical (C[CH]C); 424
C-N: C#CC[NH] + CC(C)c1cccc([C]=O)c1; 403
C-H: C#CCNC(=O)c1cccc([C](C)C)c1 + hydrogen atom ([H]); 364
C-H: C#C[CH]NC(=O)c1cccc(C(C)C)c1 + hydrogen atom ([H]); 343
C-N: C#C[CH2] + CC(C)c1cccc(C([NH])=O)c1; 339
C-C: C#CCNC(=O)c1cccc([CH]C)c1 + methyl radical ([CH3]); 321

**C#Cc1cn[nH]c1SCB(O)O**

B-O: C#Cc1cn[nH]c1SC[B]O + hydroxyl radical ([OH]); 631
C-C: [C]#C + OB(O)CSc1[c]cn[nH]1; 624
C-H: [C]#Cc1cn[nH]c1SCB(O)O + hydrogen atom ([H]); 530
C-H: C#Cc1[c]n[nH]c1SCB(O)O + hydrogen atom ([H]); 494
O-H: C#Cc1cn[nH]c1SCB([O])O + hydrogen atom ([H]); 487
C-B: C#Cc1cn[nH]c1S[CH2] + O[B]O; 421
N-H: C#CC1=C(SCB(O)O)[N]N=C1 + hydrogen atom ([H]); 405
C-S: C#Cc1[c][nH]nc1 + OB(O)C[S]; 400
C-H: C#Cc1cn[nH]c1S[CH]B(O)O + hydrogen atom ([H]); 376
C-S: C#Cc1cn[nH]c1[S] + [CH2]B(O)O; 258

**CN(C)C1CCC(=O)C(S(C)(=O)=O)C1**

C-H: [CH2]S(=O)(=O)C1CC(N(C)C)CCC1=O + hydrogen atom ([H]); 437
C-H: CN(C)C1[CH]CC(=O)C(S(C)(=O)=O)C1 + hydrogen atom ([H]); 409
C-H: CN(C)C1[CH]C(S(C)(=O)=O)C(=O)CC1 + hydrogen atom ([H]); 408
C-H: CN(C)[C]1CCC(=O)C(S(C)(=O)=O)C1 + hydrogen atom ([H]); 388
C-H: CN(C)C1CCC(=O)[C](S(C)(=O)=O)C1 + hydrogen atom ([H]); 387
C-H: [CH2]N(C)C1CCC(=O)C(S(C)(=O)=O)C1 + hydrogen atom ([H]); 384
C-H: CN(C)C1C[CH]C(=O)C(S(C)(=O)=O)C1 + hydrogen atom ([H]); 378
C-N: methyl radical ([CH3]) + C[N]C1CCC(=O)C(S(C)(=O)=O)C1; 327
C-N: C[N]C + CS(=O)(=O)C1C[CH]CCC1=O; 326
C-S: CN(C)C1CCC(=O)C([S](=O)=O)C1 + methyl radical ([CH3]); 302
C-S: CN(C)C1C[CH]C(=O)CC1 + C[S](=O)=O; 264